Calculated conformers of O=C[C@H]1CN[C@@H]2CCCC[C@@H]2C1 (gas phase, atoms numbered as in the SMILES, hydrogens last, ±0.004 eV)

conformer: shape; relative energy (eV)
1: O1-C2-C3-C4 0°; 0.000
2: O1-C2-C3-C4 121°; 0.039
3: O1-C2-C3-C4 -2°; 0.111
4: O1-C2-C3-C4 -7°; 0.139
5: O1-C2-C3-C4 108°; 0.175